Conformers of O=C/C=C/C=C\C=C/c1ccc([N+](=O)[O-])cc1, computed (gas phase, atoms numbered as in the SMILES, hydrogens last, machine-learned potential, ±0.1 kcal/mol)

conformer,shape,energy above the lowest (kcal/mol)
1,O1-C2-C3-C4 -180°; C3-C4-C5-C6 179°; C5-C6-C7-C8 173°; C7-C8-C9-C10 -40°; C11-C12-N13-O14 179°,0.00
2,O1-C2-C3-C4 0°; C3-C4-C5-C6 -179°; C5-C6-C7-C8 -175°; C7-C8-C9-C10 -141°; C11-C12-N13-O14 -180°,1.46
3,O1-C2-C3-C4 180°; C3-C4-C5-C6 171°; C5-C6-C7-C8 -49°; C7-C8-C9-C10 143°; C11-C12-N13-O14 -1°,2.39
4,O1-C2-C3-C4 -179°; C3-C4-C5-C6 -33°; C5-C6-C7-C8 169°; C7-C8-C9-C10 -37°; C11-C12-N13-O14 179°,2.43